# Reaction enthalpies from bond strengths (computed, gas phase, 298.15 K, bond dissociation enthalpies in kcal/mol, ±0.5 kcal/mol)

C=COC(C=C)[N+](=O)[O-] + N (ammonia) -> C=COC(N)C=C + O=[NH+][O-]; broken C-N in C=COC(C=C)[N+](=O)[O-] 44.0, N-H in N (ammonia) 107.2; formed C-N in C=COC(N)C=C 75.3, N-H in O=[NH+][O-] 70.4; ΔH 151.2 - 145.7 = 5.5 kcal/mol

CCC(F)Br + S (hydrogen sulfide) -> FC(Br)CCS + [H][H] (hydrogen); broken C-H in CCC(F)Br 101.9, S-H in S (hydrogen sulfide) 90.9; formed C-S in FC(Br)CCS 74.8, H-H in [H][H] (hydrogen) 104.1; ΔH 192.8 - 178.9 = 13.9 kcal/mol

CSCN=Cc1ccc(Cl)cc1 + Br (hydrogen bromide) -> Clc1ccc(Br)cc1 + C=NCSC; broken C-C in CSCN=Cc1ccc(Cl)cc1 107.5, Br-H in Br (hydrogen bromide) 87.2; formed C-Br in Clc1ccc(Br)cc1 82.1, C-H in C=NCSC 97.7; ΔH 194.7 - 179.8 = 14.9 kcal/mol